Heats of reaction, calculated (gas phase, 298.15 K, ±0.7 kcal/mol)

{"reaction": "O=[N+]([O-])c1ccc(C(O)CC=NB(O)O)cc1 ⇌ O=[N+]([O-])c1ccc(C=CC=NB(O)O)cc1 + O", "type": "reverse of the addition of water to the C=C bond", "reaction_enthalpy_kcal_per_mol": 7.3, "gibbs_energy_of_reaction_kcal_per_mol": -4.7, "log10_k": 3.5}
{"reaction": "O=[N+]([O-])c1ccc(C=CC=NB(O)O)cc1[N+](=O)[O-] + O ⇌ O=[N+]([O-])c1ccc(C=CC=NB(O)O)cc1 + O[N+](=O)[O-]", "type": "reverse of the nitration of the aromatic ring with nitric acid", "reaction_enthalpy_kcal_per_mol": 18.6, "gibbs_energy_of_reaction_kcal_per_mol": 16.9, "log10_k": -12.4}
{"reaction": "O=[N+]([O-])c1ccc(CC(O)C=NB(O)O)cc1 ⇌ O=[N+]([O-])c1ccc(C=CC=NB(O)O)cc1 + O", "type": "reverse of the addition of water to the C=C bond", "reaction_enthalpy_kcal_per_mol": 4.3, "gibbs_energy_of_reaction_kcal_per_mol": -7.2, "log10_k": 5.2}
{"reaction": "O=[N+]([O-])c1ccc(CC(Cl)C=NB(O)O)cc1 ⇌ O=[N+]([O-])c1ccc(C=CC=NB(O)O)cc1 + Cl", "type": "reverse of the addition of hydrogen chloride to the C=C bond", "reaction_enthalpy_kcal_per_mol": 8.3, "gibbs_energy_of_reaction_kcal_per_mol": -2.5, "log10_k": 1.8}
{"reaction": "O=[N+]([O-])c1ccc(N=CC2CC=CCC2CCl)cc1 ⇌ O=[N+]([O-])c1ccc(N=CC=CCCl)cc1 + C=CC=C", "type": "reverse of the Diels-Alder reaction with 1,3-butadiene", "reaction_enthalpy_kcal_per_mol": 37.5, "gibbs_energy_of_reaction_kcal_per_mol": 22.1, "log10_k": -16.2}
{"reaction": "O=[N+]([O-])c1ccc(N=CC=CCO)cc1 + Cl ⇌ O=[N+]([O-])c1ccc(N=CC=CCCl)cc1 + O", "type": "reverse of the exchange of chlorine for hydroxyl", "reaction_enthalpy_kcal_per_mol": -6.4, "gibbs_energy_of_reaction_kcal_per_mol": -6.7, "log10_k": 4.9}
{"reaction": "O=[N+]([O-])c1ccc(N=CC=CCCl)cc1Cl + Cl ⇌ O=[N+]([O-])c1ccc(N=CC=CCCl)cc1 + ClCl", "type": "reverse of the chlorination of the aromatic ring", "reaction_enthalpy_kcal_per_mol": 22.0, "gibbs_energy_of_reaction_kcal_per_mol": 21.4, "log10_k": -15.7}
{"reaction": "OB(O)CCC=NC(F)(F)F ⇌ OB(O)C=CC=NC(F)(F)F + [H][H]", "type": "reverse of the hydrogenation of the C=C bond", "reaction_enthalpy_kcal_per_mol": 26.9, "gibbs_energy_of_reaction_kcal_per_mol": 17.4, "log10_k": -12.8}
{"reaction": "OB(O)C(Cl)CC=NC(F)(F)F ⇌ OB(O)C=CC=NC(F)(F)F + Cl", "type": "reverse of the addition of hydrogen chloride to the C=C bond", "reaction_enthalpy_kcal_per_mol": 10.9, "gibbs_energy_of_reaction_kcal_per_mol": -0.4, "log10_k": 0.3}
{"reaction": "OB(O)C(Br)CC=NC(F)(F)F ⇌ OB(O)C=CC=NC(F)(F)F + Br", "type": "reverse of the addition of hydrogen bromide to the C=C bond", "reaction_enthalpy_kcal_per_mol": 13.5, "gibbs_energy_of_reaction_kcal_per_mol": 2.2, "log10_k": -1.6}
{"reaction": "OB(O)N=CC(Cl)CCl ⇌ OB(O)N=CC=CCl + Cl", "type": "reverse of the addition of hydrogen chloride to the C=C bond", "reaction_enthalpy_kcal_per_mol": 10.6, "gibbs_energy_of_reaction_kcal_per_mol": 0.1, "log10_k": -0.1}
{"reaction": "OB(O)N=CCCCl ⇌ OB(O)N=CC=CCl + [H][H]", "type": "reverse of the hydrogenation of the C=C bond", "reaction_enthalpy_kcal_per_mol": 27.5, "gibbs_energy_of_reaction_kcal_per_mol": 19.1, "log10_k": -14.0}
{"reaction": "C=CCl + CC=NB(O)O ⇌ OB(O)N=CC=CCl + C", "type": "reverse of the exchange of groups with methane", "reaction_enthalpy_kcal_per_mol": -6.6, "gibbs_energy_of_reaction_kcal_per_mol": -4.3, "log10_k": 3.2}
{"reaction": "OB(O)N=CCC(O)Cl ⇌ OB(O)N=CC=CCl + O", "type": "reverse of the addition of water to the C=C bond", "reaction_enthalpy_kcal_per_mol": 10.8, "gibbs_energy_of_reaction_kcal_per_mol": -0.3, "log10_k": 0.2}
{"reaction": "OCC=CC=NCc1ccc(Cl)cc1 + Cl ⇌ OCC=CC=NCc1ccccc1 + ClCl", "type": "reverse of the chlorination of the aromatic ring", "reaction_enthalpy_kcal_per_mol": 29.5, "gibbs_energy_of_reaction_kcal_per_mol": 28.9, "log10_k": -21.2}
{"reaction": "OCC=CC=NCc1ccccc1Cl + Cl ⇌ OCC=CC=NCc1ccccc1 + ClCl", "type": "reverse of the chlorination of the aromatic ring", "reaction_enthalpy_kcal_per_mol": 29.7, "gibbs_energy_of_reaction_kcal_per_mol": 28.6, "log10_k": -21.0}
{"reaction": "OCCC(Cl)C=NCc1ccccc1 ⇌ OCC=CC=NCc1ccccc1 + Cl", "type": "reverse of the addition of hydrogen chloride to the C=C bond", "reaction_enthalpy_kcal_per_mol": 12.9, "gibbs_energy_of_reaction_kcal_per_mol": 1.6, "log10_k": -1.2}
{"reaction": "C=NCc1ccccc1 + CC=CCO ⇌ OCC=CC=NCc1ccccc1 + C", "type": "reverse of the exchange of groups with methane", "reaction_enthalpy_kcal_per_mol": -10.8, "gibbs_energy_of_reaction_kcal_per_mol": -8.1, "log10_k": 6.0}
{"reaction": "OCCC(Br)C(Br)C=NC(F)(F)F ⇌ OCCC=CC=NC(F)(F)F + BrBr", "type": "reverse of the addition of bromine to the C=C bond", "reaction_enthalpy_kcal_per_mol": 21.3, "gibbs_energy_of_reaction_kcal_per_mol": 9.3, "log10_k": -6.8}
{"reaction": "OCCC1CC=CCC1C=NC(F)(F)F ⇌ OCCC=CC=NC(F)(F)F + C=CC=C", "type": "reverse of the Diels-Alder reaction with 1,3-butadiene", "reaction_enthalpy_kcal_per_mol": 35.2, "gibbs_energy_of_reaction_kcal_per_mol": 19.9, "log10_k": -14.6}
{"reaction": "OCCCC(O)C=NC(F)(F)F ⇌ OCCC=CC=NC(F)(F)F + O", "type": "reverse of the addition of water to the C=C bond", "reaction_enthalpy_kcal_per_mol": 7.4, "gibbs_energy_of_reaction_kcal_per_mol": -3.9, "log10_k": 2.9}
{"reaction": "OCCCCC=NC(F)(F)F ⇌ OCCC=CC=NC(F)(F)F + [H][H]", "type": "reverse of the hydrogenation of the C=C bond", "reaction_enthalpy_kcal_per_mol": 25.3, "gibbs_energy_of_reaction_kcal_per_mol": 15.7, "log10_k": -11.5}
{"reaction": "OCCCCC=NC(F)F ⇌ OCCC=CC=NC(F)F + [H][H]", "type": "reverse of the hydrogenation of the C=C bond", "reaction_enthalpy_kcal_per_mol": 26.5, "gibbs_energy_of_reaction_kcal_per_mol": 16.6, "log10_k": -12.2}
{"reaction": "OCCC=CCNC(F)F ⇌ OCCC=CC=NC(F)F + [H][H]", "type": "reverse of the hydrogenation of the C=N bond", "reaction_enthalpy_kcal_per_mol": 21.0, "gibbs_energy_of_reaction_kcal_per_mol": 11.6, "log10_k": -8.5}
{"reaction": "OCCC(Cl)CC=NC(F)F ⇌ OCCC=CC=NC(F)F + Cl", "type": "reverse of the addition of hydrogen chloride to the C=C bond", "reaction_enthalpy_kcal_per_mol": 11.9, "gibbs_energy_of_reaction_kcal_per_mol": 0.0, "log10_k": 0.0}
{"reaction": "OC(Cl)CC=CC=NC(F)F + Cl ⇌ OCCC=CC=NC(F)F + ClCl", "type": "reverse of the chlorination of a saturated carbon", "reaction_enthalpy_kcal_per_mol": 33.3, "gibbs_energy_of_reaction_kcal_per_mol": 32.6, "log10_k": -23.9}